**Conformers of FC(F)(F)c1cccc(OCS)c1 (calculated, gas phase, atoms numbered as in the SMILES, hydrogens last, machine-learned potential, ±0.004 eV)**

conformer: shape | relative energy (eV)
1: F1-C2-C5-C6 151°; C8-C9-O10-C11 179°; C9-O10-C11-S12 -74°; O10-C11-S12-H19 -72° | 0.000
2: F1-C2-C5-C6 -93°; C8-C9-O10-C11 1°; C9-O10-C11-S12 -75°; O10-C11-S12-H19 -73° | 0.008
3: F1-C2-C5-C6 -151°; C8-C9-O10-C11 0°; C9-O10-C11-S12 -74°; O10-C11-S12-H19 -73° | 0.008
4: F1-C2-C5-C6 149°; C8-C9-O10-C11 171°; C9-O10-C11-S12 -76°; O10-C11-S12-H19 81° | 0.011
5: F1-C2-C5-C6 -13°; C8-C9-O10-C11 -178°; C9-O10-C11-S12 -179°; O10-C11-S12-H19 -73° | 0.049